Bond dissociation enthalpies, calculated (gas phase, 298.15 K, some bonds left out, ±0.5 kcal/mol)

**CC(C)c1cscc1F**

bond	radicals formed	bond dissociation enthalpy (kcal/mol)
C-C	[CH3] (methyl radical) + C[CH]c1cscc1F	76.8
C-C	C[CH]C (isopropyl radical) + Fc1[c]csc1	105.7
C-F	CC(C)c1[c]csc1 + [F] (fluorine atom)	125.2
C-H	[CH2]C(C)c1cscc1F + [H] (hydrogen atom)	101.6
C-H	C[C](C)c1cscc1F + [H] (hydrogen atom)	87.9
C-H	CC(C)c1[c]scc1F + [H] (hydrogen atom)	117.7
C-H	CC(C)c1cs[c]c1F + [H] (hydrogen atom)	119.8

**NC(Oc1cnc(C(=O)O)cn1)c1nnon1**

bond	radicals formed	bond dissociation enthalpy (kcal/mol)
C-N	[NH2] (amino radical) + O=C(O)c1cnc(O[CH]c2nnon2)cn1	81.8
C-O	N[CH]c1nnon1 + [O]c1cnc(C(=O)O)cn1	61.0
C-O	NC([O])c1nnon1 + O=C(O)c1cn[c]cn1	106.6
C-C	NC(Oc1cn[c]cn1)c1nnon1 + O=[C]O	102.8
C-O	NC(Oc1cnc([C]=O)cn1)c1nnon1 + [OH] (hydroxyl radical)	111.5
C-C	N[CH]Oc1cnc(C(=O)O)cn1 + [c]1nnon1	109.9
N-H	[NH]C(Oc1cnc(C(=O)O)cn1)c1nnon1 + [H] (hydrogen atom)	107.3
C-H	N[C](Oc1cnc(C(=O)O)cn1)c1nnon1 + [H] (hydrogen atom)	87.0
C-H	NC(Oc1[c]nc(C(=O)O)cn1)c1nnon1 + [H] (hydrogen atom)	109.9
O-H	NC(Oc1cnc(C([O])=O)cn1)c1nnon1 + [H] (hydrogen atom)	112.1
C-H	NC(Oc1cnc(C(=O)O)[c]n1)c1nnon1 + [H] (hydrogen atom)	110.5

**CC(=O)Oc1c[nH]c2cc(C)ccc12**

bond	radicals formed	bond dissociation enthalpy (kcal/mol)
C-C	[CH3] (methyl radical) + Cc1ccc2c(O[C]=O)c[nH]c2c1	94.7
C-O	C[C]=O (acetyl radical) + Cc1ccc2c([O])c[nH]c2c1	66.8
C-O	CC([O])=O + Cc1ccc2[c]c[nH]c2c1	104.8
C-C	CC(=O)Oc1c[nH]c2c[c]ccc12 + [CH3] (methyl radical)	103.3
C-H	[CH2]C(=O)Oc1c[nH]c2cc(C)ccc12 + [H] (hydrogen atom)	97.8
N-H	CC(=O)OC1=C[N]c2cc(C)ccc21 + [H] (hydrogen atom)	88.1
C-H	CC(=O)Oc1c[nH]c2[c]c(C)ccc12 + [H] (hydrogen atom)	113.7
C-H	[CH2]c1ccc2c(OC(C)=O)c[nH]c2c1 + [H] (hydrogen atom)	88.7
C-H	CC(=O)Oc1c[nH]c2cc(C)[c]cc12 + [H] (hydrogen atom)	113.0
C-H	CC(=O)Oc1c[nH]c2cc(C)c[c]c12 + [H] (hydrogen atom)	113.6

**O=CC1CC(C(=O)O)CO1**

bond	radicals formed	bond dissociation enthalpy (kcal/mol)
C-C	[CH]=O (formyl radical) + O=C(O)C1C[CH]OC1	78.2
C-C	O=CC1C[CH]CO1 + O=[C]O	90.6
C-O	O=[C]C1COC(C=O)C1 + [OH] (hydroxyl radical)	109.9
C-H	O=[C]C1CC(C(=O)O)CO1 + [H] (hydrogen atom)	90.1
C-H	O=C[C]1CC(C(=O)O)CO1 + [H] (hydrogen atom)	80.1
C-H	O=CC1[CH]C(C(=O)O)CO1 + [H] (hydrogen atom)	99.7
C-H	O=CC1C[C](C(=O)O)CO1 + [H] (hydrogen atom)	91.6
O-H	[O]C(=O)C1COC(C=O)C1 + [H] (hydrogen atom)	110.2
C-H	O=CC1CC(C(=O)O)[CH]O1 + [H] (hydrogen atom)	94.0

**CC(=O)c1ccc2ccc(C#N)nc2c1**

bond	radicals formed	bond dissociation enthalpy (kcal/mol)
C-C	[CH3] (methyl radical) + N#Cc1ccc2ccc([C]=O)cc2n1	86.2
C-C	C[C]=O (acetyl radical) + N#Cc1ccc2cc[c]cc2n1	98.0
C-C	CC(=O)c1ccc2cc[c]nc2c1 + [C]#N	124.7
C-H	[CH2]C(=O)c1ccc2ccc(C#N)nc2c1 + [H] (hydrogen atom)	96.6
C-H	CC(=O)c1[c]cc2ccc(C#N)nc2c1 + [H] (hydrogen atom)	113.9
C-H	CC(=O)c1c[c]c2ccc(C#N)nc2c1 + [H] (hydrogen atom)	113.2
C-H	CC(=O)c1ccc2[c]cc(C#N)nc2c1 + [H] (hydrogen atom)	113.4
C-H	CC(=O)c1ccc2c[c]c(C#N)nc2c1 + [H] (hydrogen atom)	114.9
C-H	CC(=O)c1[c]c2nc(C#N)ccc2cc1 + [H] (hydrogen atom)	114.5

**c1c[nH]nn1**

bond	radicals formed	bond dissociation enthalpy (kcal/mol)
C-H	[c]1c[nH]nn1 + [H] (hydrogen atom)	120.0
C-H	[c]1cnn[nH]1 + [H] (hydrogen atom)	121.4
N-H	C1=CN=N[N]1 + [H] (hydrogen atom)	108.4

**CC(=O)c1ccc2ccc(C(=O)O)cc2n1**

bond	radicals formed	bond dissociation enthalpy (kcal/mol)
C-C	[CH3] (methyl radical) + O=[C]c1ccc2ccc(C(=O)O)cc2n1	89.0
C-C	C[C]=O (acetyl radical) + O=C(O)c1ccc2cc[c]nc2c1	93.2
C-C	CC(=O)c1ccc2cc[c]cc2n1 + O=[C]O	106.6
C-O	CC(=O)c1ccc2ccc([C]=O)cc2n1 + [OH] (hydroxyl radical)	109.7
C-H	[CH2]C(=O)c1ccc2ccc(C(=O)O)cc2n1 + [H] (hydrogen atom)	95.6
C-H	CC(=O)c1[c]cc2ccc(C(=O)O)cc2n1 + [H] (hydrogen atom)	115.2
C-H	CC(=O)c1c[c]c2ccc(C(=O)O)cc2n1 + [H] (hydrogen atom)	112.6
C-H	CC(=O)c1ccc2[c]cc(C(=O)O)cc2n1 + [H] (hydrogen atom)	113.4
C-H	CC(=O)c1ccc2c[c]c(C(=O)O)cc2n1 + [H] (hydrogen atom)	114.7
O-H	CC(=O)c1ccc2ccc(C([O])=O)cc2n1 + [H] (hydrogen atom)	110.1
C-H	CC(=O)c1ccc2ccc(C(=O)O)[c]c2n1 + [H] (hydrogen atom)	116.1

**O=C=CCC1CCC1**

bond	radicals formed	bond dissociation enthalpy (kcal/mol)
C-C	[CH]=C=O + [CH2]C1CCC1	91.4
C-C	[CH2]C=C=O + [CH]1CCC1	79.3
C-H	O=C=[C]CC1CCC1 + [H] (hydrogen atom)	100.8
C-H	O=C=C[CH]C1CCC1 + [H] (hydrogen atom)	88.3
C-H	O=C=CC[C]1CCC1 + [H] (hydrogen atom)	98.8
C-H	O=C=CCC1[CH]CC1 + [H] (hydrogen atom)	100.3
C-H	O=C=CCC1C[CH]C1 + [H] (hydrogen atom)	99.9